**Enthalpies of isomers (calculated, gas phase, 298.15 K)**

C4H2F3NOS (±0.02 eV):

isomer: relative enthalpy (eV)
Oc1nscc1C(F)(F)F: 0.000
FC(F)(F)Oc1nccs1: 0.285

C11H11ClO3 (±0.011 eV):

O=C(/C=C(\O)c1ccc(Cl)cc1)CCO: 0.000
O=C(/C=C(/O)c1ccc(Cl)cc1)CCO: 0.564

C8H13NO (±0.009 eV):

N/C=C\C(=O)CC1CCC1: 0.000
N/C=C/C(=O)CC1CCC1: 0.215

C9H11ClF2N2O4S (±0.013 eV):

O=[N+]([O-])[C@]1(SC[C@]2(Cl)C[C@@H]2O)[C@@H](C(F)F)[C@H]1/C=N\O: 0.000
O=[N+]([O-])[C@]1(SC[C@@]2(Cl)C[C@H]2O)[C@H](/C=N\O)[C@H]1C(F)F: 0.011
O=[N+]([O-])[C@]1(SC[C@]2(Cl)C[C@@H]2O)[C@@H](/C=N/O)[C@H]1C(F)F: 0.023
O=[N+]([O-])[C@]1(SC[C@]2(Cl)C[C@@H]2O)[C@@H](/C=N/O)[C@@H]1C(F)F: 0.058

C3H6F2OSi (±0.014 eV):

O=C(C[SiH3])C(F)F: 0.000
O=CC[SiH2]C(F)F: 0.139
FC(F)[C@H]1O[C@@H]1[SiH3]: 1.170

C6H11NO2 (±0.008 eV):

C[C@H]1C[C@@H](CN)OC1=O: 0.000
C[C@H]1C[C@H](CN)OC1=O: 0.017